**Reaction enthalpies from bond strengths (calculated, gas phase, 298.15 K, bond dissociation enthalpies in kcal/mol, ±0.6 kcal/mol)**

COOCc1ccc(OC)cc1 + CCl -> C + COOCc1ccc(OC)c(Cl)c1; broken H-C in COOCc1ccc(OC)cc1 113.7, C-Cl in CCl 83.6; formed H-C in C 104.7, C-Cl in COOCc1ccc(OC)c(Cl)c1 96.1; ΔH 197.3 - 200.8 = -3.5 kcal/mol